## Conformers (calculated, gas phase, atoms numbered as in the SMILES, hydrogens last, machine-learned potential, ±0.004 eV)

### CO[C@H]1CC[C@H](OC[C@@H]2CC[C@H]3CCC[C@@H]3OC2)N1

conformer: shape, energy above the lowest (eV)
- 1: C1-O2-C3-C4 82°; C5-C6-O7-C8 -180°; C6-O7-C8-C9 -179°; O7-C8-C9-C10 -60°, 0.000
- 2: C1-O2-C3-C4 175°; C5-C6-O7-C8 -167°; C6-O7-C8-C9 -60°; O7-C8-C9-C10 -57°, 0.025
- 3: C1-O2-C3-C4 176°; C5-C6-O7-C8 170°; C6-O7-C8-C9 178°; O7-C8-C9-C10 -68°, 0.068
- 4: C1-O2-C3-C4 176°; C5-C6-O7-C8 169°; C6-O7-C8-C9 180°; O7-C8-C9-C10 58°, 0.075
- 5: C1-O2-C3-C4 176°; C5-C6-O7-C8 159°; C6-O7-C8-C9 81°; O7-C8-C9-C10 179°, 0.096

### C/C=N\C(=O)CCC(=O)O

- 1: C2-N3-C4-O5 -76°; N3-C4-C6-C7 -171°; C4-C6-C7-C8 67°; C6-C7-C8-O9 10°; C7-C8-O10-H19 -180°, 0.000
- 2: C2-N3-C4-O5 -61°; N3-C4-C6-C7 -28°; C4-C6-C7-C8 -63°; C6-C7-C8-O9 4°; C7-C8-O10-H19 -180°, 0.083
- 3: C2-N3-C4-O5 74°; N3-C4-C6-C7 -176°; C4-C6-C7-C8 69°; C6-C7-C8-O9 22°; C7-C8-O10-H19 -179°, 0.098
- 4: C2-N3-C4-O5 -75°; N3-C4-C6-C7 178°; C4-C6-C7-C8 -179°; C6-C7-C8-O9 -1°; C7-C8-O10-H19 -180°, 0.107
- 5: C2-N3-C4-O5 -76°; N3-C4-C6-C7 179°; C4-C6-C7-C8 63°; C6-C7-C8-O9 -160°; C7-C8-O10-H19 178°, 0.109

### CSC[C@H](C)OC(=O)CC(N)=O

- 1: C1-S2-C3-C4 68°; S2-C3-C4-C5 175°; C3-C4-O6-C7 -102°; C4-O6-C7-O8 -9°; O6-C7-C9-C10 150°; hydrogen bond N11-H···O8 1.99 Å, 0.000
- 2: C1-S2-C3-C4 95°; S2-C3-C4-C5 -66°; C3-C4-O6-C7 -155°; C4-O6-C7-O8 1°; O6-C7-C9-C10 -143°; hydrogen bond N11-H···O8 2.00 Å, 0.089
- 3: C1-S2-C3-C4 -172°; S2-C3-C4-C5 -65°; C3-C4-O6-C7 -154°; C4-O6-C7-O8 0°; O6-C7-C9-C10 146°; hydrogen bond N11-H···O8 2.00 Å, 0.093
- 4: C1-S2-C3-C4 176°; S2-C3-C4-C5 -176°; C3-C4-O6-C7 -155°; C4-O6-C7-O8 0°; O6-C7-C9-C10 -166°; hydrogen bond N11-H···O8 1.96 Å, 0.102
- 5: C1-S2-C3-C4 -95°; S2-C3-C4-C5 56°; C3-C4-O6-C7 -156°; C4-O6-C7-O8 2°; O6-C7-C9-C10 -151°; hydrogen bond N11-H···O8 1.99 Å, 0.119

### C#COC(=O)[C@](CC#N)(c1ccncn1)[C@H]1CCCS1

- 1: C2-O3-C4-O5 -4°; O3-C4-C6-C7 142°; C4-C6-C7-C8 173°; C4-C6-C10-C11 -118°; C4-C6-C16-C17 -69°, 0.000
- 2: C2-O3-C4-O5 -5°; O3-C4-C6-C7 53°; C4-C6-C7-C8 57°; C4-C6-C10-C11 157°; C4-C6-C16-C17 68°, 0.061
- 3: C2-O3-C4-O5 0°; O3-C4-C6-C7 -170°; C4-C6-C7-C8 -161°; C4-C6-C10-C11 60°; C4-C6-C16-C17 -171°, 0.077
- 4: C2-O3-C4-O5 2°; O3-C4-C6-C7 -129°; C4-C6-C7-C8 63°; C4-C6-C10-C11 148°; C4-C6-C16-C17 72°, 0.099
- 5: C2-O3-C4-O5 -1°; O3-C4-C6-C7 7°; C4-C6-C7-C8 -69°; C4-C6-C10-C11 -29°; C4-C6-C16-C17 175°, 0.108

### C#COC(=O)[C@](CC#N)(c1ccncn1)[C@@H]1CCCS1

- 1: C2-O3-C4-O5 2°; O3-C4-C6-C7 -6°; C4-C6-C7-C8 -66°; C4-C6-C10-C11 5°; C4-C6-C16-C17 69°, 0.000
- 2: C2-O3-C4-O5 0°; O3-C4-C6-C7 -173°; C4-C6-C7-C8 -180°; C4-C6-C10-C11 -166°; C4-C6-C16-C17 78°, 0.011
- 3: C2-O3-C4-O5 -2°; O3-C4-C6-C7 55°; C4-C6-C7-C8 61°; C4-C6-C10-C11 -34°; C4-C6-C16-C17 -174°, 0.015
- 4: C2-O3-C4-O5 -4°; O3-C4-C6-C7 -176°; C4-C6-C7-C8 -67°; C4-C6-C10-C11 9°; C4-C6-C16-C17 80°, 0.036
- 5: C2-O3-C4-O5 1°; O3-C4-C6-C7 44°; C4-C6-C7-C8 44°; C4-C6-C10-C11 -52°; C4-C6-C16-C17 -69°, 0.040

### O=P(O)(O)C/C=C\CC(F)(F)F

- 1: O1-P2-O3-H13 13°; O1-P2-O4-H14 32°; O1-P2-C5-C6 -66°; P2-C5-C6-C7 83°; C6-C7-C8-C9 100°, 0.000
- 2: O1-P2-O3-H13 33°; O1-P2-O4-H14 33°; O1-P2-C5-C6 -54°; P2-C5-C6-C7 -93°; C6-C7-C8-C9 129°, 0.005
- 3: O1-P2-O3-H13 13°; O1-P2-O4-H14 32°; O1-P2-C5-C6 -64°; P2-C5-C6-C7 79°; C6-C7-C8-C9 127°, 0.010
- 4: O1-P2-O3-H13 6°; O1-P2-O4-H14 31°; O1-P2-C5-C6 -56°; P2-C5-C6-C7 -98°; C6-C7-C8-C9 -103°, 0.034